Enthalpies of homolysis, computed (isolated molecules, 298.15 K, some bonds left out, from a machine-learned potential, ±1.9 kJ/mol)

C[Si](C)(C)CC=[N+]=[N-]

bond	radicals formed	enthalpy of homolysis (kJ/mol)
C-Si	C[Si](C)C + [CH2]C=[N+]=[N-]	303
C-H	C[Si](C)(C)[CH]C=[N+]=[N-] + hydrogen atom, [H]	331
C-C	[CH2][Si](C)(C)C + [CH]=[N+]=[N-]	350
C-H	C[Si](C)(C)C[C]=[N+]=[N-] + hydrogen atom, [H]	382
C-Si	methyl radical, [CH3] + C[Si](C)CC=[N+]=[N-]	386
C-H	[CH2][Si](C)(C)CC=[N+]=[N-] + hydrogen atom, [H]	423

COC=CC1CC1

bond	radicals formed	enthalpy of homolysis (kJ/mol)
C-O	methyl radical, [CH3] + [O]C=CC1CC1	237
C-H	COC=C[C]1CC1 + hydrogen atom, [H]	399
C-H	[CH2]OC=CC1CC1 + hydrogen atom, [H]	405
C-O	methoxy radical, C[O] + [CH]=CC1CC1	416
C-H	COC=[C]C1CC1 + hydrogen atom, [H]	450
C-H	COC=CC1[CH]C1 + hydrogen atom, [H]	455
C-C	[CH]=COC + [CH]1CC1	461
C-H	CO[C]=CC1CC1 + hydrogen atom, [H]	462

COCC(C)(C)OC

bond	radicals formed	enthalpy of homolysis (kJ/mol)
C-O	COCC(C)(C)[O] + methyl radical, [CH3]	342
C-C	[CH2]OC + CO[C](C)C	343
C-O	methyl radical, [CH3] + COC(C)(C)C[O]	346
C-O	COC[C](C)C + methoxy radical, C[O]	359
C-C	COC[C](C)OC + methyl radical, [CH3]	359
C-O	methoxy radical, C[O] + [CH2]C(C)(C)OC	360
C-H	CO[CH]C(C)(C)OC + hydrogen atom, [H]	399
C-H	[CH2]OC(C)(C)COC + hydrogen atom, [H]	399
C-H	[CH2]OCC(C)(C)OC + hydrogen atom, [H]	403
C-H	[CH2]C(C)(COC)OC + hydrogen atom, [H]	429

COCC(=O)NCCN

bond	radicals formed	enthalpy of homolysis (kJ/mol)
C-C	[CH2]NC(=O)COC + [CH2]N	320
C-O	methoxy radical, C[O] + [CH2]C(=O)NCCN	344
C-O	methyl radical, [CH3] + NCCNC(=O)C[O]	346
C-C	[CH2]OC + NCCN[C]=O	352
C-N	[CH2]CNC(=O)COC + amino radical, [NH2]	364
C-H	CO[CH]C(=O)NCCN + hydrogen atom, [H]	373
C-H	COCC(=O)NC[CH]N + hydrogen atom, [H]	379
C-H	COCC(=O)N[CH]CN + hydrogen atom, [H]	384
C-H	[CH2]OCC(=O)NCCN + hydrogen atom, [H]	406
C-N	COC[C]=O + [NH]CCN	413
N-H	COCC(=O)NCC[NH] + hydrogen atom, [H]	420
C-N	COCC([NH])=O + [CH2]CN	421
N-H	COCC(=O)[N]CCN + hydrogen atom, [H]	463

NC1CC(F)CO1

bond	radicals formed	enthalpy of homolysis (kJ/mol)
C-N	amino radical, [NH2] + FC1C[CH]OC1	372
C-H	NC1CC(F)[CH]O1 + hydrogen atom, [H]	386
C-H	N[C]1CC(F)CO1 + hydrogen atom, [H]	397
C-H	NC1[CH]C(F)CO1 + hydrogen atom, [H]	421
C-H	NC1C[C](F)CO1 + hydrogen atom, [H]	423
N-H	[NH]C1CC(F)CO1 + hydrogen atom, [H]	432
C-F	NC1C[CH]CO1 + fluorine atom, [F]	474

CC(=O)OC(=O)C=O

bond	radicals formed	enthalpy of homolysis (kJ/mol)
C-C	CC(=O)O[C]=O + formyl radical, [CH]=O	317
C-O	CC([O])=O + O=[C]C=O	362
C-H	CC(=O)OC(=O)[C]=O + hydrogen atom, [H]	374
C-C	methyl radical, [CH3] + O=[C]OC(=O)C=O	395
C-H	[CH2]C(=O)OC(=O)C=O + hydrogen atom, [H]	413

C=CCC=CC=[N+]=[N-]

bond	radicals formed	enthalpy of homolysis (kJ/mol)
C-H	C=C[CH]C=CC=[N+]=[N-] + hydrogen atom, [H]	296
C-C	vinyl radical, [CH]=C + [CH2]C=CC=[N+]=[N-]	330
C-C	allyl radical, [CH2]C=C + [CH]=CC=[N+]=[N-]	364
C-H	C=CCC=[C]C=[N+]=[N-] + hydrogen atom, [H]	381
C-H	C=CCC=C[C]=[N+]=[N-] + hydrogen atom, [H]	386
C-C	[CH]=CCC=C + [CH]=[N+]=[N-]	429
C-H	C=[C]CC=CC=[N+]=[N-] + hydrogen atom, [H]	451
C-H	C=CC[C]=CC=[N+]=[N-] + hydrogen atom, [H]	458
C-H	[CH]=CCC=CC=[N+]=[N-] + hydrogen atom, [H]	465

O=C(COO)CC1CC1

bond	radicals formed	enthalpy of homolysis (kJ/mol)
O-O	[O]CC(=O)CC1CC1 + hydroxyl radical, [OH]	186
C-O	[CH2]C(=O)CC1CC1 + [O]O	269
C-C	O=[C]COO + [CH2]C1CC1	342
C-H	O=C([CH]OO)CC1CC1 + hydrogen atom, [H]	355
C-H	O=C([CH]C1CC1)COO + hydrogen atom, [H]	366
O-H	[O]OCC(=O)CC1CC1 + hydrogen atom, [H]	370
C-C	[CH2]C(=O)COO + [CH]1CC1	387
C-H	O=C(COO)C[C]1CC1 + hydrogen atom, [H]	446
C-H	O=C(COO)CC1[CH]C1 + hydrogen atom, [H]	455